Computed reaction thermochemistry (isolated molecules, 298.15 K, ±2 to 6 kJ/mol)

reaction	type	heat of reaction (kJ/mol)	Gibbs energy of reaction (kJ/mol)
C#CCC=CC=CC#N + bromine (BrBr) = C#CCC(Br)C(Br)C=CC#N	addition of bromine to the C=C bond	-95	-45
C#CCC=CC=CC#N + 1,3-butadiene (C=CC=C) = C#CCC1CC=CCC1C=CC#N	Diels-Alder reaction with 1,3-butadiene	-153	-90
C#CCC=CC=CC#N + hydrogen ([H][H]) = C=CCC=CC=CC#N	hydrogenation of the C#C bond to C=C	-170	-133
C#CCC=CC=CC#N + hydrogen ([H][H]) = C#CCC=CCCC#N	hydrogenation of the C=C bond	-99	-63
COCCO[N+](=O)[O-] + chlorine (ClCl) = O=[N+]([O-])OCCOCCl + hydrogen chloride (Cl)	chlorination of a saturated carbon	-134	-131
COCCO[N+](=O)[O-] + methane (C) = ethyl nitrate (CCO[N+](=O)[O-]) + dimethyl ether (COC)	exchange of groups with methane	15	8
COCCO[N+](=O)[O-] + methane (C) = CCOC + methyl nitrate (CO[N+](=O)[O-])	exchange of groups with methane	14	6
COCCO[N+](=O)[O-] + water (O) = COCCO + nitric acid (O[N+](=O)[O-])	hydrolysis of the nitrate	15	10
C=Cc1cccc(OCCC)c1 + hydrogen chloride (Cl) = CCCOc1cccc(C(C)Cl)c1	addition of hydrogen chloride to the C=C bond	-61	-15
C=Cc1cccc(OCCC)c1 + hydrogen bromide (Br) = CCCOc1cccc(C(C)Br)c1	addition of hydrogen bromide to the C=C bond	-70	-24
C=Cc1cccc(OCCC)c1 + water (O) = CCCOc1cccc(CCO)c1	addition of water to the C=C bond	-32	16
C=Cc1cccc(OCCC)c1 + hydrogen chloride (Cl) = CCCOc1cccc(CCCl)c1	addition of hydrogen chloride to the C=C bond	-55	-11
N#CCC(=O)F + water (O) = NC(=O)CC(=O)F	addition of water to the C≡N bond	-98	-50
N#CCC(=O)F + chlorine (ClCl) = N#CC(Cl)C(=O)F + hydrogen chloride (Cl)	chlorination of a saturated carbon	-76	-74
N#CCC(=O)F + methane (C) = hydrogen cyanide (C#N) + CCC(=O)F	exchange of groups with methane	5	4
N#CCC(=O)F + methane (C) = CCC#N + O=CF	exchange of groups with methane	11	4
O=Cc1nccc2c1SC(OC(F)(F)F)CC2 + water (O) = OC(O)c1nccc2c1SC(OC(F)(F)F)CC2	hydration of the carbonyl group	-29	18
O=Cc1nccc2c1SC(OC(F)(F)F)CC2 + hydrogen peroxide (OO) = O=Cc1nccc2c1S(=O)C(OC(F)(F)F)CC2 + water (O)	oxidation of the sulfur atom with hydrogen peroxide	-177	-172
O=Cc1nccc2c1SC(OC(F)(F)F)CC2 + methylamine (CN) = CN=Cc1nccc2c1SC(OC(F)(F)F)CC2 + water (O)	imine formation with methylamine	-25	-20
O=Cc1nccc2c1SC(OC(F)(F)F)CC2 + methanol (CO) = COC(O)c1nccc2c1SC(OC(F)(F)F)CC2	addition of methanol to the carbonyl group	-51	2
O=C1CCC(Cc2ccccc2)N1 + chlorine (ClCl) = O=C1CCC(Cc2cccc(Cl)c2)N1 + hydrogen chloride (Cl)	chlorination of the aromatic ring	-123	-120
O=C1CCC(Cc2ccccc2)N1 + chlorine (ClCl) = O=C1CC(Cl)C(Cc2ccccc2)N1 + hydrogen chloride (Cl)	chlorination of a saturated carbon	-124	-122
O=C1CCC(Cc2ccccc2)N1 + methane (C) = CC1CCC(=O)N1 + toluene (Cc1ccccc1)	exchange of groups with methane	15	3
O=C1CCC(Cc2ccccc2)N1 + chlorine (ClCl) = O=C1CCC(Cc2ccccc2Cl)N1 + hydrogen chloride (Cl)	chlorination of the aromatic ring	-125	-122
c1ccc2nc3nnoc3cc2c1 + chlorine (ClCl) = Clc1cccc2nc3nnoc3cc12 + hydrogen chloride (Cl)	chlorination of the aromatic ring	-119	-117
c1ccc2nc3nnoc3cc2c1 + nitric acid (O[N+](=O)[O-]) = O=[N+]([O-])c1ccc2cc3onnc3nc2c1 + water (O)	nitration of the aromatic ring with nitric acid	-119	-114
c1ccc2nc3nnoc3cc2c1 + nitric acid (O[N+](=O)[O-]) = O=[N+]([O-])c1cccc2nc3nnoc3cc12 + water (O)	nitration of the aromatic ring with nitric acid	-106	-100
c1ccc2nc3nnoc3cc2c1 + chlorine (ClCl) = Clc1ccc2cc3onnc3nc2c1 + hydrogen chloride (Cl)	chlorination of the aromatic ring	-120	-118
CCCOC(=O)NCC=O + water (O) = CCCOC(=O)NCC(O)O	hydration of the carbonyl group	-39	12
CCCOC(=O)NCC=O + methane (C) = ethane (CC) + CCOC(=O)NCC=O	exchange of groups with methane	11	7
CCCOC(=O)NCC=O + water (O) = 1-propanol (CCCO) + O=CCNC(=O)O	hydrolysis of the C(=O)-O bond	17	11
CCCOC(=O)NCC=O + methanol (CO) = CCCOC(=O)NCC(O)OC	addition of methanol to the carbonyl group	-59	-1
O=C(c1ccccn1)n1cnnc1 + hydrogen ([H][H]) = OC(c1ccccn1)n1cnnc1	hydrogenation of the C=O bond	-53	-17
O=C(c1ccccn1)n1cnnc1 + chlorine (ClCl) = O=C(c1ccccn1)n1cnnc1Cl + hydrogen chloride (Cl)	chlorination of the aromatic ring	-92	-89
O=C(c1ccccn1)n1cnnc1 + methanol (CO) = COC(O)(c1ccccn1)n1cnnc1	addition of methanol to the carbonyl group	-34	21
O=C(c1ccccn1)n1cnnc1 + nitric acid (O[N+](=O)[O-]) = O=C(c1cc([N+](=O)[O-])ccn1)n1cnnc1 + water (O)	nitration of the aromatic ring with nitric acid	-106	-99
CP(C)c1ccc(OC23CCCCC2CC(NO)CN3CN)cc1 + chlorine (ClCl) = CP(C)c1ccc(OC23CCCCC2CC(NO)CN3CN)c(Cl)c1 + hydrogen chloride (Cl)	chlorination of the aromatic ring	-109	-105
CP(C)c1ccc(OC23CCCCC2CC(NO)CN3CN)cc1 + chlorine (ClCl) = CP(C)c1ccc(OC23C(Cl)CCCC2CC(NO)CN3CN)cc1 + hydrogen chloride (Cl)	chlorination of a saturated carbon	-93	-91
CP(C)c1ccc(OC23CCCCC2CC(NO)CN3CN)cc1 + chlorine (ClCl) = CP(C)c1ccc(OC23CCCCC2CC(NO)CN3CN)cc1Cl + hydrogen chloride (Cl)	chlorination of the aromatic ring	-121	-118
CP(C)c1ccc(OC23CCCCC2CC(NO)CN3CN)cc1 + nitric acid (O[N+](=O)[O-]) = CP(C)c1ccc(OC23CCCCC2CC(NO)CN3CN)cc1[N+](=O)[O-] + water (O)	nitration of the aromatic ring with nitric acid	-111	-103
CC1CCCN1 + chlorine (ClCl) = CC1CC(Cl)CN1 + hydrogen chloride (Cl)	chlorination of a saturated carbon	-132	-129
CC1CCCN1 + chlorine (ClCl) = CC1(Cl)CCCN1 + hydrogen chloride (Cl)	chlorination of a saturated carbon	-162	-159
C=C(C)C1NC1OC + hydrogen ([H][H]) = COC1NC1C(C)C	hydrogenation of the C=C bond	-120	-83
C=C(C)C1NC1OC + hydrogen bromide (Br) = COC1NC1C(C)CBr	addition of hydrogen bromide to the C=C bond	-63	-17
C=C(C)C1NC1OC + methane (C) = C=CC1NC1OC + ethane (CC)	exchange of groups with methane	25	22
C=C(C)C1NC1OC + hydrogen chloride (Cl) = COC1NC1C(C)(C)Cl	addition of hydrogen chloride to the C=C bond	-74	-27